Calculated conformers (gas phase, atoms numbered as in the SMILES, hydrogens last, machine-learned potential, ±0.1 kcal/mol)

CC(C)[C@@]12C[C@H](N(C)C)N[C@@H]1CCCN2

conformer: shape, relative energy (kcal/mol)
1: C1-C2-C4-C5 -65°; C5-C6-N7-C8 60°; C2 on C4 axial; C5 on C4 equatorial; N10 on C11 axial, 0.00
2: C1-C2-C4-C5 -69°; C5-C6-N7-C8 168°; C2 on C4 axial; C5 on C4 equatorial; N10 on C11 axial, 1.57
3: C1-C2-C4-C5 72°; C5-C6-N7-C8 177°, 2.26
4: C1-C2-C4-C5 68°; C5-C6-N7-C8 178°, 3.01
5: C1-C2-C4-C5 -52°; C5-C6-N7-C8 178°, 3.10

CC(C)[C@@]12C[C@H](N(C)C)N[C@H]1CCCN2

1: C1-C2-C4-C5 -45°; C5-C6-N7-C8 -58°; C2 on C4 axial; C5 on C4 equatorial; N10 on C11 equatorial, 0.00
2: C1-C2-C4-C5 -45°; C5-C6-N7-C8 59°; C2 on C4 axial; C5 on C4 equatorial; N10 on C11 equatorial, 0.57
3: C1-C2-C4-C5 88°; C5-C6-N7-C8 167°; C2 on C4 axial; C5 on C4 equatorial; N10 on C11 equatorial, 2.99
4: C1-C2-C4-C5 -145°; C5-C6-N7-C8 69°; C2 on C4 axial; C5 on C4 equatorial; N10 on C11 equatorial, 4.04
5: C1-C2-C4-C5 70°; C5-C6-N7-C8 167°, 4.89